Calculated bond strengths (isolated molecules, 298.15 K, from a machine-learned potential, ±2 kJ/mol)

NC1CCCC(C(F)(F)F)O1

| bond | radicals formed | bond dissociation enthalpy (kJ/mol) |
| --- | --- | --- |
| C-N | [NH2] (amino radical) + FC(F)(F)C1CCC[CH]O1 | 381 |
| C-C | NC1CCC[CH]O1 + F[C](F)F | 402 |
| C-F | NC1CCCC([C](F)F)O1 + [F] (fluorine atom) | 534 |
| N-H | [NH]C1CCCC(C(F)(F)F)O1 + [H] (hydrogen atom) | 432 |
| C-H | N[C]1CCCC(C(F)(F)F)O1 + [H] (hydrogen atom) | 396 |
| C-H | NC1[CH]CCC(C(F)(F)F)O1 + [H] (hydrogen atom) | 423 |
| C-H | NC1C[CH]CC(C(F)(F)F)O1 + [H] (hydrogen atom) | 415 |
| C-H | NC1CC[CH]C(C(F)(F)F)O1 + [H] (hydrogen atom) | 425 |
| C-H | NC1CCC[C](C(F)(F)F)O1 + [H] (hydrogen atom) | 399 |

NC1CCCC(C2CC2)O1

| bond | radicals formed | bond dissociation enthalpy (kJ/mol) |
| --- | --- | --- |
| C-N | [NH2] (amino radical) + [CH]1CCCC(C2CC2)O1 | 377 |
| C-C | NC1CCC[CH]O1 + [CH]1CC1 | 406 |
| N-H | [NH]C1CCCC(C2CC2)O1 + [H] (hydrogen atom) | 429 |
| C-H | N[C]1CCCC(C2CC2)O1 + [H] (hydrogen atom) | 393 |
| C-H | NC1[CH]CCC(C2CC2)O1 + [H] (hydrogen atom) | 422 |
| C-H | NC1C[CH]CC(C2CC2)O1 + [H] (hydrogen atom) | 413 |
| C-H | NC1CC[CH]C(C2CC2)O1 + [H] (hydrogen atom) | 421 |
| C-H | NC1CCC[C](C2CC2)O1 + [H] (hydrogen atom) | 391 |
| C-H | NC1CCCC([C]2CC2)O1 + [H] (hydrogen atom) | 450 |
| C-H | NC1CCCC(C2[CH]C2)O1 + [H] (hydrogen atom) | 455 |